Computed reaction energies (gas phase, 298.15 K, ±0.6 kcal/mol)

reaction: ΔH (kcal/mol) | ΔG (kcal/mol) | log10 K
C=CC1CCC(O)CC1 -> C=CC1CC=CCC1 + O: 10.6 | -0.9 | 0.7
C=CC1CCC(O)CC1 + Br -> CC(Br)C1CCC(O)CC1: -19.2 | -8.1 | 6.0
C=CC1CCC(O)CC1 + ClCl -> C=CC1CCC(O)CC1Cl + Cl: -31.1 | -30.5 | 22.4
C=CC1CCC(O)CC1 + Br -> OC1CCC(CCBr)CC1: -16.9 | -5.9 | 4.3
C=CC1CCC(O)CC1 + O -> CC(O)C1CCC(O)CC1: -11.5 | -0.2 | 0.1
C=CC1CCC(O)CC1 + Cl -> OC1CCC(CCCl)CC1: -14.6 | -3.8 | 2.8
C=CC1CCC(O)CC1 + [H][H] -> CCC1CCC(O)CC1: -29.8 | -21.0 | 15.4
C=CC1CCC(O)CC1 + ClCl -> C=CC1CCC(O)C(Cl)C1 + Cl: -33.3 | -32.6 | 23.9